**Reaction energies (calculated, gas phase, 298.15 K, from a machine-learned potential, ±0.8 kcal/mol)**

| reaction | ΔH (kcal/mol) |
| --- | --- |
| O=Cc1cccc(C=CCCc2ccccc2)c1 + O[N+](=O)[O-] (nitric acid) → O=Cc1cccc(C=CCCc2cccc([N+](=O)[O-])c2)c1 + O (water) | -31.1 |
| O=Cc1cccc(C=CCCc2ccccc2)c1 + C (methane) → CCC=Cc1cccc(C=O)c1 + Cc1ccccc1 (toluene) | 3.4 |
| O=Cc1cccc(C=CCCl)c1 + O[N+](=O)[O-] (nitric acid) → O=Cc1cccc(C=CCCl)c1[N+](=O)[O-] + O (water) | -22.4 |
| O=Cc1cccc(C=CCCl)c1 + CO (methanol) → COC(O)c1cccc(C=CCCl)c1 | -8.4 |
| O=Cc1cccc(C=CCF)c1 + OO (hydrogen peroxide) → O=C(O)c1cccc(C=CCF)c1 + O (water) | -87.2 |
| O=Cc1cccc(C=CCF)c1 + [H][H] (hydrogen) → OCc1cccc(C=CCF)c1 | -13.8 |
| O=Cc1cccc(C=CCS)c1 + C#N (hydrogen cyanide) → N#CC(O)c1cccc(C=CCS)c1 | -8.2 |
| O=Cc1cccc(C=CCS)c1 + Cl (hydrogen chloride) → O=Cc1cccc(C(Cl)CCS)c1 | -12.1 |